Calculated positions (Å), relaxed positions (Å), forces (eV/Å, ±0.009) and work on the way back, half of force times distance (eV), distorted molecules. Atoms in the order of the SMILES, hydrogens last

# C=C[C@H]1N[C@H]1C(C)=O

17
positions, relaxed positions, forces, work
C 1.976 -1.453 1.542 1.878 -1.467 1.588 -1.621 0.098 -4.549 -0.026
C 1.313 -0.732 0.552 1.347 -0.782 0.575 1.755 -2.485 0.474 0.097
C 0.891 0.741 0.737 0.836 0.590 0.736 0.103 -6.229 -6.649 0.471
N 1.135 1.451 -0.462 1.066 1.603 -0.294 -14.530 14.652 28.045 3.971
C -0.449 1.007 0.075 -0.297 1.124 -0.097 5.489 -3.799 -6.432 0.748
C -0.923 0.254 -1.187 -0.894 0.239 -1.139 0.185 -3.259 1.911 0.073
C -2.436 -0.064 -0.934 -2.367 -0.031 -1.018 2.477 3.771 -4.731 0.346
O -0.185 -0.377 -1.991 -0.212 -0.228 -2.029 -2.222 2.563 1.861 0.186
H 1.968 -1.122 2.471 1.951 -1.038 2.580 0.184 2.211 4.147 0.317
H 2.417 -2.436 1.555 2.253 -2.470 1.451 -0.232 -0.275 -1.108 0.081
H 1.205 -1.253 -0.504 1.288 -1.219 -0.414 0.222 1.622 2.263 0.139
H 0.753 0.999 1.678 0.897 0.982 1.744 0.883 2.304 4.189 0.182
H 1.463 1.177 -1.072 1.418 1.136 -1.128 12.171 -12.651 -24.204 0.663
H -0.814 1.797 0.498 -0.975 1.821 0.377 -3.019 4.539 1.561 0.203
H -2.885 0.914 -1.069 -2.917 0.906 -1.111 -0.505 0.293 0.701 -0.008
H -2.571 -0.461 -0.037 -2.589 -0.440 -0.032 -0.602 -1.676 3.792 -0.003
H -2.808 -0.578 -1.750 -2.682 -0.723 -1.791 -0.741 -1.680 -1.270 0.101

Sum of the work: 7.542 eV. Energy above the relaxed shape: 6.874 eV

# C=C[C@H](N)O/C=C/C1CCC1

26
positions, relaxed positions, forces, work
C 1.526 2.459 1.723 1.415 2.428 1.686 -4.480 0.927 -4.356 0.315
C 1.121 3.220 0.620 1.212 3.167 0.599 6.631 1.407 3.041 0.232
C 0.058 2.837 -0.278 0.067 2.973 -0.354 7.805 16.045 -6.160 1.360
N -0.810 4.012 -0.396 -0.758 4.137 -0.349 2.115 1.815 4.944 0.285
O -0.533 1.874 -0.156 -0.707 1.811 -0.025 -11.786 -16.683 4.879 1.870
C -0.072 0.619 -0.369 -0.150 0.627 -0.405 0.991 2.337 -0.866 -0.014
C -0.576 -0.515 -0.022 -0.637 -0.549 -0.009 -3.800 -1.152 2.581 0.152
C -0.143 -1.825 -0.444 -0.067 -1.849 -0.445 5.333 0.064 -1.498 0.203
C -1.018 -2.896 -1.149 -1.002 -2.914 -1.074 3.629 -0.221 -0.208 0.023
C -0.279 -3.994 -0.308 -0.177 -4.001 -0.354 5.007 0.623 -2.652 0.314
C 0.336 -2.778 0.758 0.301 -2.908 0.626 4.170 -2.026 -9.559 0.690
H 0.754 1.723 1.867 0.759 1.607 1.937 0.202 -0.764 0.709 0.070
H 2.287 2.515 2.397 2.247 2.631 2.344 2.034 0.686 1.319 -0.036
H 1.921 4.108 0.267 1.873 3.988 0.353 -2.642 -2.296 0.756 0.234
H 0.504 2.865 -1.325 0.452 2.835 -1.370 0.741 0.057 0.308 -0.027
H -1.053 4.321 0.616 -1.112 4.307 0.583 -0.042 -0.604 -2.711 0.050
H -1.545 3.993 -1.011 -1.546 4.016 -0.969 -2.065 -0.502 -1.423 -0.035
H 0.790 0.763 -0.926 0.711 0.699 -1.063 1.788 -0.753 -1.459 0.053
H -1.425 -0.563 0.739 -1.491 -0.563 0.659 0.850 0.501 -1.168 0.019
H 0.901 -1.543 -1.145 0.790 -1.685 -1.101 -2.760 -1.284 1.666 0.281
H -1.930 -2.871 -0.736 -2.003 -2.835 -0.649 -3.762 0.446 1.119 0.194
H -1.076 -2.914 -2.271 -1.076 -2.946 -2.159 0.284 -0.084 1.229 0.070
H -0.762 -4.906 -0.072 -0.706 -4.859 0.055 -0.870 -0.449 0.982 0.027
H 0.700 -4.437 -0.947 0.642 -4.353 -0.979 -2.360 1.368 1.514 0.102
H 1.391 -2.915 1.060 1.328 -2.936 0.982 -0.847 0.429 -0.244 0.032
H -0.323 -2.854 1.394 -0.371 -2.828 1.481 -6.163 0.117 7.257 0.465

Sum of the work: 6.930 eV. Energy above the relaxed shape: 6.418 eV

# NC(=O)C[C@H](Br)C1CCC1

22
positions, relaxed positions, forces, work
N 2.233 -2.695 -1.609 2.233 -2.695 -1.609 -0.949 8.044 0.612 0.000
C 1.593 -2.244 -0.496 1.593 -2.244 -0.496 -0.010 0.204 0.009 0.000
O 1.335 -2.958 0.452 1.335 -2.958 0.452 0.009 -0.026 -0.022 0.000
C 1.256 -0.766 -0.482 1.256 -0.766 -0.482 -0.018 -0.031 0.015 0.000
C -0.230 -0.543 -0.288 -0.230 -0.543 -0.288 0.004 0.016 -0.003 0.000
Br -1.188 -1.180 -1.884 -1.188 -1.180 -1.884 0.002 -0.001 0.004 0.000
C -0.584 0.899 -0.049 -0.584 0.899 -0.049 0.006 -0.020 -0.022 0.000
C -2.035 1.263 0.322 -2.035 1.263 0.322 -0.009 -0.004 -0.003 0.000
C -1.469 2.283 1.334 -1.469 2.283 1.334 -0.028 0.033 0.031 0.000
C -0.131 1.513 1.301 -0.131 1.513 1.301 -0.002 0.013 -0.012 0.000
H 2.190 -2.158 -2.455 2.190 -2.158 -2.455 0.012 0.036 0.098 0.000
H 2.326 -3.571 -1.683 2.338 -3.691 -1.694 0.948 -8.241 -0.718 0.504
H 1.775 -0.334 0.377 1.775 -0.334 0.377 -0.005 0.006 0.007 0.000
H 1.597 -0.254 -1.382 1.597 -0.254 -1.382 0.009 0.000 -0.006 0.000
H -0.600 -1.179 0.514 -0.600 -1.179 0.514 0.002 -0.005 0.005 0.000
H -0.236 1.510 -0.885 -0.236 1.510 -0.885 -0.004 0.004 0.011 0.000
H -2.521 0.428 0.828 -2.521 0.428 0.828 0.008 0.004 -0.005 0.000
H -2.683 1.624 -0.472 -2.683 1.624 -0.472 0.004 -0.003 0.006 0.000
H -1.366 3.270 0.885 -1.366 3.270 0.885 0.002 -0.018 0.002 0.000
H -1.973 2.380 2.292 -1.973 2.380 2.292 0.016 -0.005 -0.015 0.000
H 0.794 2.084 1.314 0.794 2.084 1.314 0.002 -0.003 0.006 0.000
H -0.094 0.748 2.078 -0.094 0.748 2.078 0.000 -0.003 0.002 0.000

Sum of the work: 0.504 eV. Energy above the relaxed shape: 0.442 eV